**Computed torsional energies of O=C[C@@H]1NC(=O)NC1=O (isolated molecules, the rest relaxed at each angle, atoms numbered as in the SMILES, hydrogens last, ±0.4 kJ/mol)**

O1-C2-C3-N4 angle (degrees)	torsional energy (kJ/mol)
0	0.2
30	9.3
60	20.3
90	23.6
120	23.5
150	22.9
180	16.1
210	10.9
240	10.7
270	13.8
300	13.1
330	3.2